# Proton affinity by substituent (computed, isolated molecules, 298.15 K, ±2 kJ/mol)

| substituent | molecule | product | proton affinity (kJ/mol) |
| --- | --- | --- | --- |
| nitro | C#Cc1cc([N+](=O)[O-])on1 | C#Cc1cc([N+](=O)[O-])o[nH+]1 | 791 |
| trifluoromethyl | C#Cc1cc(C(F)(F)F)on1 | C#Cc1cc(C(F)(F)F)o[nH+]1 | 813 |
| formyl | C#Cc1cc(C=O)on1 | C#Cc1cc(C=O)o[nH+]1 | 824 |
| fluoro | C#Cc1cc(F)on1 | C#Cc1cc(F)o[nH+]1 | 829 |
| carbamoyl | C#Cc1cc(C(N)=O)on1 | C#Cc1cc(C(N)=O)o[nH+]1 | 836 |
| acetyl | C#Cc1cc(C(C)=O)on1 | C#Cc1cc(C(C)=O)o[nH+]1 | 838 |
| chloro | C#Cc1cc(Cl)on1 | C#Cc1cc(Cl)o[nH+]1 | 839 |
| bromo | C#Cc1cc(Br)on1 | C#Cc1cc(Br)o[nH+]1 | 843 |
| methoxycarbonyl | C#Cc1cc(C(=O)OC)on1 | C#Cc1cc(C(=O)OC)o[nH+]1 | 845 |
| hydroxy | C#Cc1cc(O)on1 | C#Cc1cc(O)o[nH+]1 | 863 |
| hydroxymethyl | C#Cc1cc(CO)on1 | C#Cc1cc(CO)o[nH+]1 | 872 |
| acetoxy | C#Cc1cc(OC(C)=O)on1 | C#Cc1cc(OC(C)=O)o[nH+]1 | 873 |
| methyl | C#Cc1cc(C)on1 | C#Cc1cc(C)o[nH+]1 | 873 |
| aminomethyl | C#Cc1cc(CN)on1 | C#Cc1cc(CN)o[nH+]1 | 880 |
| isopropyl | C#Cc1cc(C(C)C)on1 | C#Cc1cc(C(C)C)o[nH+]1 | 882 |
| benzyl | C#Cc1cc(Cc2ccccc2)on1 | C#Cc1cc(Cc2ccccc2)o[nH+]1 | 884 |
| acetamido | C#Cc1cc(NC(C)=O)on1 | C#Cc1cc(NC(C)=O)o[nH+]1 | 884 |
| tert-butyl | C#Cc1cc(C(C)(C)C)on1 | C#Cc1cc(C(C)(C)C)o[nH+]1 | 885 |
| phenyl | C#Cc1cc(-c2ccccc2)on1 | C#Cc1cc(-c2ccccc2)o[nH+]1 | 886 |
| amino | C#Cc1cc(N)on1 | C#Cc1cc(N)o[nH+]1 | 899 |